Computed bond strengths (isolated molecules, 298.15 K, from a machine-learned potential, ±0.02 eV):

C#CCCC

| bond | radicals formed | bond dissociation enthalpy (eV) |
| --- | --- | --- |
| C-H | [C]#CCCC + [H] (hydrogen atom) | 5.772 |
| C-C | [C]#C + [CH2]CC | 5.430 |
| C-H | C#CCC[CH2] + [H] (hydrogen atom) | 4.406 |
| C-H | C#CC[CH]C + [H] (hydrogen atom) | 4.321 |
| C-C | C#CC[CH2] + [CH3] (methyl radical) | 3.928 |
| C-H | C#C[CH]CC + [H] (hydrogen atom) | 3.871 |
| C-C | C#C[CH2] + [CH2]C (ethyl radical) | 3.390 |

CCOC=CC(C)(C)C

| bond | radicals formed | bond dissociation enthalpy (eV) |
| --- | --- | --- |
| C-H | CCOC=[C]C(C)(C)C + [H] (hydrogen atom) | 4.738 |
| C-H | CCO[C]=CC(C)(C)C + [H] (hydrogen atom) | 4.710 |
| C-H | [CH2]COC=CC(C)(C)C + [H] (hydrogen atom) | 4.475 |
| C-H | [CH2]C(C)(C)C=COCC + [H] (hydrogen atom) | 4.438 |
| C-O | CC[O] + [CH]=CC(C)(C)C | 4.316 |
| C-C | [CH]=COCC + C[C](C)C (tert-butyl radical) | 4.308 |
| C-H | C[CH]OC=CC(C)(C)C + [H] (hydrogen atom) | 4.187 |
| C-C | [CH3] (methyl radical) + [CH2]OC=CC(C)(C)C | 3.862 |
| C-C | CCOC=C[C](C)C + [CH3] (methyl radical) | 3.195 |
| C-O | [CH2]C (ethyl radical) + CC(C)(C)C=C[O] | 2.743 |

CS(=O)(=O)c1cccc(C(=O)OCCO)c1

| bond | radicals formed | bond dissociation enthalpy (eV) |
| --- | --- | --- |
| C-H | CS(=O)(=O)c1[c]c(C(=O)OCCO)ccc1 + [H] (hydrogen atom) | 5.003 |
| C-H | CS(=O)(=O)c1[c]ccc(C(=O)OCCO)c1 + [H] (hydrogen atom) | 4.972 |
| C-H | CS(=O)(=O)c1cc[c]c(C(=O)OCCO)c1 + [H] (hydrogen atom) | 4.966 |
| C-H | CS(=O)(=O)c1c[c]cc(C(=O)OCCO)c1 + [H] (hydrogen atom) | 4.928 |
| C-C | CS(=O)(=O)c1c[c]ccc1 + O=[C]OCCO | 4.661 |
| O-H | CS(=O)(=O)c1cccc(C(=O)OCC[O])c1 + [H] (hydrogen atom) | 4.623 |
| C-H | [CH2]S(=O)(=O)c1cccc(C(=O)OCCO)c1 + [H] (hydrogen atom) | 4.525 |
| C-O | CS(=O)(=O)c1cccc([C]=O)c1 + [O]CCO | 4.383 |
| C-H | CS(=O)(=O)c1cccc(C(=O)O[CH]CO)c1 + [H] (hydrogen atom) | 4.305 |
| C-O | [CH2]COC(=O)c1cccc(S(C)(=O)=O)c1 + [OH] (hydroxyl radical) | 4.137 |
| C-O | CS(=O)(=O)c1cccc(C([O])=O)c1 + [CH2]CO | 3.970 |
| C-H | CS(=O)(=O)c1cccc(C(=O)OC[CH]O)c1 + [H] (hydrogen atom) | 3.953 |
| C-C | [CH2]OC(=O)c1cccc(S(C)(=O)=O)c1 + [CH2]O | 3.780 |
| C-S | C[S](=O)=O + O=C(OCCO)c1c[c]ccc1 | 3.571 |
| C-S | [CH3] (methyl radical) + O=C(OCCO)c1cccc([S](=O)=O)c1 | 3.126 |